# Computed bonds broken and formed (isolated molecules, 298.15 K, bond dissociation enthalpies in kJ/mol, ±2 kJ/mol)

CCC(C)c1ccc(F)cc1 + methane, C -> CCC(C)C + fluorobenzene, Fc1ccccc1; broken C-C in CCC(C)c1ccc(F)cc1 427, C-H in methane, C 438; formed C-C in CCC(C)C 368, C-H in fluorobenzene, Fc1ccccc1 476; ΔH 865 - 844 = 21 kJ/mol

ethane, CC + hydrogen chloride, Cl -> chloromethane, CCl + methane, C; broken C-C in ethane, CC 377, Cl-H in hydrogen chloride, Cl 431; formed C-Cl in chloromethane, CCl 350, C-H in methane, C 438; ΔH 808 - 788 = 20 kJ/mol

O=C(O)C1CCN=N1 + methane, C -> COC(=O)C1CCN=N1 + hydrogen, [H][H]; broken O-H in O=C(O)C1CCN=N1 464, C-H in methane, C 438; formed O-C in COC(=O)C1CCN=N1 374, H-H in hydrogen, [H][H] 435; ΔH 902 - 809 = 93 kJ/mol

Sc1ccc(Cc2ccccc2)s1 + chlorine, ClCl -> Sc1cc(Cl)c(Cc2ccccc2)s1 + hydrogen chloride, Cl; broken C-H in Sc1ccc(Cc2ccccc2)s1 482, Cl-Cl in chlorine, ClCl 242; formed C-Cl in Sc1cc(Cl)c(Cc2ccccc2)s1 412, H-Cl in hydrogen chloride, Cl 431; ΔH 724 - 843 = -119 kJ/mol